Electron affinities of radicals (calculated, gas phase, 298.15 K, ±2 kJ/mol)

radical                anion                   electron affinity (kJ/mol)
C=CC(OCC=CCC[O])N(C)C  C=CC(OCC=CCC[O-])N(C)C  222.4